Bond lengths and angles of c1onnc1CN[C@H]1C[C@@H]2C[C@@H]2C1 (calculated, gas phase, atoms numbered as in the SMILES, hydrogens last):

bond	length (Å)
C1:O2	1.334
O2:N3	1.423
N3:N4	1.256
N4:C5	1.379
C5-C6	1.491
C6-N7	1.457
N7-C8	1.456
C8-C9	1.545
C9-C10	1.511
C10-C11	1.504
C11-C12	1.504
C12-C13	1.510
C5:C1	1.352
C13-C8	1.534
C12-C10	1.510
C1-H14	1.073
C6-H15	1.090
C6-H16	1.096
N7-H17	1.012
C8-H18	1.091
C9-H19	1.091
C9-H20	1.094
C10-H21	1.080
C11-H22	1.079
C11-H23	1.081
C12-H24	1.080
C13-H25	1.094
C13-H26	1.090

angle	value (degrees)
O2-C1-C5	109.1
C1-O2-N3	106.0
O2-N3-N4	108.1
N3-N4-C5	110.8
N4-C5-C6	123.0
N4-C5-C1	106.1
C6-C5-C1	130.9
C5-C6-N7	110.1
C6-N7-C8	113.9
N7-C8-C9	116.7
N7-C8-C13	111.1
C9-C8-C13	104.7
C8-C9-C10	104.8
C9-C10-C11	117.0